**Calculated reaction thermochemistry (isolated molecules, 298.15 K, machine-learned potential, ±2 kJ/mol)**

reaction	reaction enthalpy (kJ/mol)	ΔG (kJ/mol)
CS(=O)(=O)CC=C=O + C ⇌ C=C=O + CCS(C)(=O)=O	2	-3
CS(=O)(=O)CC=C=O + ClCl ⇌ CS(=O)(=O)C(Cl)C=C=O + Cl	-104	-101